# Torsional energies, computed (gas phase, the rest relaxed at each angle, atoms numbered as in the SMILES, hydrogens last, ±0.1 kcal/mol)

## c1ccc(-c2cc[nH]n2)cc1

{"c3_c4_c5_c6_angle_degrees": -150, "energy_kcal_per_mol": 0.3}
{"c3_c4_c5_c6_angle_degrees": -120, "energy_kcal_per_mol": 2.1}
{"c3_c4_c5_c6_angle_degrees": -90, "energy_kcal_per_mol": 3.7}
{"c3_c4_c5_c6_angle_degrees": -60, "energy_kcal_per_mol": 2.1}
{"c3_c4_c5_c6_angle_degrees": -30, "energy_kcal_per_mol": 0.3}
{"c3_c4_c5_c6_angle_degrees": 0, "energy_kcal_per_mol": 0.0}
{"c3_c4_c5_c6_angle_degrees": 30, "energy_kcal_per_mol": 0.3}
{"c3_c4_c5_c6_angle_degrees": 60, "energy_kcal_per_mol": 2.1}
{"c3_c4_c5_c6_angle_degrees": 90, "energy_kcal_per_mol": 3.7}
{"c3_c4_c5_c6_angle_degrees": 120, "energy_kcal_per_mol": 2.1}
{"c3_c4_c5_c6_angle_degrees": 150, "energy_kcal_per_mol": 0.3}
{"c3_c4_c5_c6_angle_degrees": 180, "energy_kcal_per_mol": 0.0}

## CC#CC#CCSC

{"c5_c6_s7_c8_angle_degrees": -150, "energy_kcal_per_mol": 2.4}
{"c5_c6_s7_c8_angle_degrees": -120, "energy_kcal_per_mol": 3.2}
{"c5_c6_s7_c8_angle_degrees": -90, "energy_kcal_per_mol": 1.5}
{"c5_c6_s7_c8_angle_degrees": -60, "energy_kcal_per_mol": 0.0}
{"c5_c6_s7_c8_angle_degrees": -30, "energy_kcal_per_mol": 1.5}
{"c5_c6_s7_c8_angle_degrees": 0, "energy_kcal_per_mol": 2.9}
{"c5_c6_s7_c8_angle_degrees": 30, "energy_kcal_per_mol": 1.5}
{"c5_c6_s7_c8_angle_degrees": 60, "energy_kcal_per_mol": 0.0}
{"c5_c6_s7_c8_angle_degrees": 90, "energy_kcal_per_mol": 1.5}
{"c5_c6_s7_c8_angle_degrees": 120, "energy_kcal_per_mol": 3.2}
{"c5_c6_s7_c8_angle_degrees": 150, "energy_kcal_per_mol": 2.4}
{"c5_c6_s7_c8_angle_degrees": 180, "energy_kcal_per_mol": 1.5}

## Nc1nc(=O)[nH]cc1C1CC1

{"c7_c8_c9_c10_angle_degrees": -150, "energy_kcal_per_mol": 3.3}
{"c7_c8_c9_c10_angle_degrees": -120, "energy_kcal_per_mol": 0.3}
{"c7_c8_c9_c10_angle_degrees": -90, "energy_kcal_per_mol": 0.5}
{"c7_c8_c9_c10_angle_degrees": -60, "energy_kcal_per_mol": 1.1}
{"c7_c8_c9_c10_angle_degrees": -30, "energy_kcal_per_mol": 0.1}
{"c7_c8_c9_c10_angle_degrees": 0, "energy_kcal_per_mol": 1.8}
{"c7_c8_c9_c10_angle_degrees": 30, "energy_kcal_per_mol": 0.1}
{"c7_c8_c9_c10_angle_degrees": 60, "energy_kcal_per_mol": 1.1}
{"c7_c8_c9_c10_angle_degrees": 90, "energy_kcal_per_mol": 0.5}
{"c7_c8_c9_c10_angle_degrees": 120, "energy_kcal_per_mol": 0.3}
{"c7_c8_c9_c10_angle_degrees": 150, "energy_kcal_per_mol": 3.3}
{"c7_c8_c9_c10_angle_degrees": 180, "energy_kcal_per_mol": 6.6}